## Bond strengths, computed (gas phase, 298.15 K, ±0.5 kcal/mol)

### CN(C)COC(=O)CC#N

bond,radicals formed,bond dissociation enthalpy (kcal/mol)
C-C,CN(C)CO[C]=O + [CH2]C#N,81.4
C-N,[CH3] + C[N]COC(=O)CC#N,83.0
C-N,C[N]C + [CH2]OC(=O)CC#N,85.3
C-O,[CH2]N(C)C + N#CCC([O])=O,88.6
C-H,CN(C)COC(=O)[CH]C#N + [H],90.9
C-H,[CH2]N(C)COC(=O)CC#N + [H],94.4
C-H,CN(C)[CH]OC(=O)CC#N + [H],98.7
C-O,CN(C)C[O] + N#CC[C]=O,101.4
C-C,[CH2]C(=O)OCN(C)C + [C]#N,113.7

### CN(C)COC(=O)CC(C)(C)C

bond,radicals formed,bond dissociation enthalpy (kcal/mol)
C-N,[CH3] + C[N]COC(=O)CC(C)(C)C,81.3
C-C,[CH2]C(=O)OCN(C)C + C[C](C)C,83.2
C-N,C[N]C + [CH2]OC(=O)CC(C)(C)C,83.7
C-O,[CH2]N(C)C + CC(C)(C)CC([O])=O,84.8
C-C,C[C](C)CC(=O)OCN(C)C + [CH3],87.2
C-C,CN(C)CO[C]=O + [CH2]C(C)(C)C,91.8
C-H,[CH2]N(C)COC(=O)CC(C)(C)C + [H],94.1
C-H,CN(C)COC(=O)[CH]C(C)(C)C + [H],95.2
C-H,CN(C)[CH]OC(=O)CC(C)(C)C + [H],95.9
C-O,CN(C)C[O] + CC(C)(C)C[C]=O,99.3
C-H,[CH2]C(C)(C)CC(=O)OCN(C)C + [H],102.5